# Acidities, calculated (isolated molecules, 298.15 K, machine-learned potential, ±0.5 kcal/mol)

## C[Si](C)(C)C=CS

ion formed: atom; deprotonation enthalpy (kcal/mol)
- C[Si](C)(C)C=C[S-]: S; 338.8

## Cc1ccc(C=CS)cc1

- Cc1ccc(C=C[S-])cc1: S; 337.2

## FC(F)(F)c1ccc(C=CS)cc1

- FC(F)(F)c1ccc(C=C[S-])cc1: S; 328.9

## FC(F)C=CS

- FC(F)C=C[S-]: S; 332.4

## OCCC=CS

- OCCC=C[S-]: S; 336.0

## SC=CCc1ccccc1

- [S-]C=CCc1ccccc1: S; 338.9

## SC=COc1ccccc1

- [S-]C=COc1ccccc1: S; 340.6

## SC=CS

- [S-]C=CS: S; 334.8